Computed enthalpies of isomers (gas phase, 298.15 K)

C11H11N3OS (±0.7 kcal/mol)

isomer	enthalpy above the lowest of these (kcal/mol)
CC(=O)CNC(=S)Nc1ccc(C#N)cc1	0.0
CNc1cnsc1NC(=O)c1ccccc1	2.3

C10H11F (±0.5 kcal/mol)

isomer	enthalpy above the lowest of these (kcal/mol)
C/C(=C\F)c1ccc(C)cc1	0.0
Cc1ccc(/C=C/CF)cc1	1.8
C=C(C)[C@H](F)c1ccccc1	2.0
C/C(=C\c1ccccc1)CF	2.6
C/C=C/Cc1ccc(F)cc1	2.8
C/C(=C/CF)c1ccccc1	3.2
Cc1ccc(C/C=C\F)cc1	3.7
C=CC[C@H](F)c1ccccc1	4.5
F/C=C\CCc1ccccc1	5.6
FC/C=C/Cc1ccccc1	6.3
F[C@H]1C[C@@H]1Cc1ccccc1	14.0
C#CC/C=C/C=C/C=C/CF	66.5

C3H8N2Si (±0.16 kcal/mol)

isomer	enthalpy above the lowest of these (kcal/mol)
N/N=C/C=C/[SiH3]	0.0
N/N=C/C=C\[SiH3]	1.7
N/N=C\C=C\[SiH3]	2.5
N/N=C\C=C/[SiH3]	4.4

C12H15NO2S (±0.7 kcal/mol)

isomer	enthalpy above the lowest of these (kcal/mol)
CC(=O)CCSC(=O)Cc1ccc(N)cc1	0.0
C=Cc1cccc(S(=O)(=O)NCC2CC2)c1	48.3
O=[N+]([O-])c1ccc(CSCC2CCC2)cc1	88.0

C8H15NO (±0.5 kcal/mol)

isomer	enthalpy above the lowest of these (kcal/mol)
C1C[C@H]2CCOC[C@@H]2CN1	0.0
CC(C)/C=C/C=N/CCO	15.0

C4H4N2O2 (±0.18 kcal/mol)

isomer	enthalpy above the lowest of these (kcal/mol)
N#CC/N=C/C(=O)O	0.0
N#CC/N=C\C(=O)O	2.5